Calculated conformers (isolated molecules, atoms numbered as in the SMILES, hydrogens last, ±0.1 kcal/mol):

**CO[C@@H]1N[C@@H]2CS[C@H](Cl)CCC[C@@H]2[C@H]1[C@@H](O)c1ncn[nH]1**

conformer: shape, relative energy (kcal/mol)
1: C1-O2-C3-N4 -165°; C13-C14-C15-O16 61°; C14-C15-O16-H40 13°; C14-C15-C17-N18 48°; hydrogen bond O16-H···N4 2.03 Å, 0.00
2: C1-O2-C3-N4 -63°; C13-C14-C15-O16 58°; C14-C15-O16-H40 167°; C14-C15-C17-N18 -176°; hydrogen bond N21-H···O2 2.02 Å, 2.91
3: C1-O2-C3-N4 50°; C13-C14-C15-O16 59°; C14-C15-O16-H40 173°; C14-C15-C17-N18 173°; hydrogen bond N21-H···O2 1.95 Å, 3.45
4: C1-O2-C3-N4 -71°; C13-C14-C15-O16 60°; C14-C15-O16-H40 171°; C14-C15-C17-N18 178°; hydrogen bond N21-H···O2 1.91 Å, 3.87
5: C1-O2-C3-N4 -166°; C13-C14-C15-O16 70°; C14-C15-O16-H40 -147°; C14-C15-C17-N18 70°, 4.17

**CO[C@@H]1NC[C@@H](C(=O)O[C@H]2CCCCN2C)N1**

1: C1-O2-C3-N4 -168°; C5-C6-C7-O8 139°; C6-C7-O9-C10 -178°; C7-O9-C10-C11 83°; O9 on C10 equatorial; C16 on N15 equatorial, 0.00
2: C1-O2-C3-N4 -172°; C5-C6-C7-O8 92°; C6-C7-O9-C10 177°; C7-O9-C10-C11 85°; O9 on C10 equatorial; C16 on N15 axial, 0.12
3: C1-O2-C3-N4 -78°; C5-C6-C7-O8 134°; C6-C7-O9-C10 -179°; C7-O9-C10-C11 83°; O9 on C10 equatorial; C16 on N15 equatorial, 0.88
4: C1-O2-C3-N4 -78°; C5-C6-C7-O8 -113°; C6-C7-O9-C10 176°; C7-O9-C10-C11 88°; O9 on C10 equatorial; C16 on N15 equatorial, 1.15
5: C1-O2-C3-N4 -76°; C5-C6-C7-O8 111°; C6-C7-O9-C10 176°; C7-O9-C10-C11 87°; O9 on C10 equatorial; C16 on N15 axial, 2.65

**CO[C@@H]1NC[C@H](C(=O)O[C@@H]2CCCCN2C)N1**

1: C1-O2-C3-N4 -65°; C5-C6-C7-O8 29°; C6-C7-O9-C10 178°; C7-O9-C10-C11 -82°; O9 on C10 equatorial; C16 on N15 equatorial, 0.00
2: C1-O2-C3-N4 -64°; C5-C6-C7-O8 26°; C6-C7-O9-C10 173°; C7-O9-C10-C11 -129°; O9 on C10 equatorial; C16 on N15 equatorial, 0.49
3: C1-O2-C3-N4 -178°; C5-C6-C7-O8 -121°; C6-C7-O9-C10 -179°; C7-O9-C10-C11 -84°; O9 on C10 equatorial; C16 on N15 equatorial, 0.73
4: C1-O2-C3-N4 -71°; C5-C6-C7-O8 -115°; C6-C7-O9-C10 -178°; C7-O9-C10-C11 -82°; hydrogen bond N17-H···O8 2.26 Å, 2.69
5: C1-O2-C3-N4 -78°; C5-C6-C7-O8 71°; C6-C7-O9-C10 179°; C7-O9-C10-C11 -84°; O9 on C10 equatorial; C16 on N15 equatorial, 2.75

**CO[C@@H]1NC[C@H](C(=O)O[C@H]2CCCCN2C)N1**

1: C1-O2-C3-N4 -69°; C5-C6-C7-O8 59°; C6-C7-O9-C10 175°; C7-O9-C10-C11 147°; O9 on C10 equatorial; C16 on N15 axial, 0.00
2: C1-O2-C3-N4 -174°; C5-C6-C7-O8 -155°; C6-C7-O9-C10 179°; C7-O9-C10-C11 79°, 0.61
3: C1-O2-C3-N4 -70°; C5-C6-C7-O8 90°; C6-C7-O9-C10 174°; C7-O9-C10-C11 97°; O9 on C10 equatorial; C16 on N15 axial, 0.68
4: C1-O2-C3-N4 -65°; C5-C6-C7-O8 26°; C6-C7-O9-C10 -180°; C7-O9-C10-C11 82°; O9 on C10 equatorial; C16 on N15 axial, 0.78
5: C1-O2-C3-N4 46°; C5-C6-C7-O8 78°; C6-C7-O9-C10 175°; C7-O9-C10-C11 85°; O9 on C10 equatorial; C16 on N15 axial, 2.99